Enthalpies of isomers, calculated (gas phase, 298.15 K):

C13H25N (±0.2 kcal/mol):

isomer,enthalpy above the lowest of these (kcal/mol)
CC(C)[C@@H]1CCCC[C@]2(C)CCN[C@H]12,0.0
CC(C)[C@@H]1CCCC[C@@]2(C)CCN[C@@H]12,0.1
CC(C)[C@@H]1CCCC[C@]2(C)CCN[C@@H]12,2.5
CC(C)[C@@H]1CCCC[C@@]2(C)CCN[C@H]12,6.9

C12H15N (±0.2 kcal/mol):

isomer,enthalpy above the lowest of these (kcal/mol)
Nc1ccc(C/C=C/C2CC2)cc1,0.0
Nc1ccc(C/C=C\C2CC2)cc1,1.2

C6H7NO5 (±0.5 kcal/mol):

isomer,enthalpy above the lowest of these (kcal/mol)
NC(=O)[C@@H]1COC(=O)[C@H]1C(=O)O,0.0
COC(=O)[C@@H]1C(=O)NC(=O)[C@H]1O,15.0
NC(=O)CC(=O)OC(=O)CC=O,21.7
CC(=O)CC(=O)O/N=C/C(=O)O,63.2
O=C1OC[C@@H]([C@@H]2CO2)[C@@H]1[N+](=O)[O-],124.5